Tautomeric equilibria (computed, gas phase, 298.15 K, ±0.02 eV)

| tautomer A | tautomer B | ΔH (A to B) (eV) | ΔG (A to B) (eV) |
| --- | --- | --- | --- |
| CC(=O)C(N)C(=O)OCC(F)(F)F | C=C(O)C(=N)C(O)OCC(F)(F)F | 1.158 | 1.230 |
| CC(=O)C(N)C(=O)OCC(F)(F)F | C=C(O)C(N)=C(O)OCC(F)(F)F | 1.254 | 1.304 |
| CC(=O)C(N)C(=O)OCC(F)(F)F | CC(O)C(=N)C(=O)OCC(F)(F)F | 0.315 | 0.357 |
| CC(=O)C(N)C(=O)OCC(F)(F)F | CC(=O)C(=N)C(O)OCC(F)(F)F | 0.752 | 0.790 |